# Calculated length of the C#C bond by substituent (gas phase)

substituent: molecule, length of the C#C bond (Å)
- carboxy: O=C(O)CC#Cc1ccncc1, 1.206
- nitro: O=[N+]([O-])CC#Cc1ccncc1, 1.206
- 2-furyl: C(#Cc1ccncc1)Cc1ccco1, 1.208
- H: CC#Cc1ccncc1, 1.208
- methylthio: CSCC#Cc1ccncc1, 1.209
- cyclopropyl: C(#Cc1ccncc1)CC1CC1, 1.209